## Tautomers (computed, isolated molecules, 298.15 K, ±0.016 eV)

tautomer A	tautomer B	ΔH (A to B) (eV)	ΔG (A to B) (eV)	B at equilibrium (%)
C#CCNC(=O)CF	C#CCNC(O)=CF	1.185	1.209	<1
C#CCNC(=O)CF	C#CCN=C(O)CF	0.685	0.690	<1